**Geometry of C=C[C@H](NC(C)=O)O/C=C\SC, C8H13NO2S (calculated, gas phase, Å, at the energy minimum)**

25
C=C[C@H](NC(C)=O)O/C=C\SC
C 1.6209 1.4472 -2.6673
C 2.1159 0.5048 -1.8703
C 1.5524 0.1444 -0.5307
N 1.1627 -1.2419 -0.5204
C 1.3115 -2.0395 0.5812
C 0.6751 -3.4012 0.4741
O 1.9074 -1.6755 1.5777
O 0.4562 0.9968 -0.2598
C -0.0384 0.8950 1.0099
C -1.2717 1.3229 1.2825
S -2.3266 2.0026 0.0652
C -3.8591 2.0333 1.0115
H 0.7637 2.0331 -2.3722
H 2.0737 1.6468 -3.6272
H 2.9774 -0.0812 -2.1649
H 2.3040 0.2496 0.2544
H 0.5780 -1.5603 -1.2739
H 0.5040 -3.7061 -0.5559
H -0.2811 -3.3730 0.9950
H 1.3128 -4.1241 0.9733
H 0.6221 0.4815 1.7612
H -1.6275 1.2942 2.3019
H -4.6141 2.4803 0.3696
H -4.1705 1.0270 1.2804
H -3.7488 2.6435 1.9049

Rotational constants (GHz): 1.011, 0.463, 0.357